# Conformers of c1coc([C@@H]2CC[C@@H](C3CC3)CC2)c1, calculated (gas phase, atoms numbered as in the SMILES, hydrogens last, ±0.4 kJ/mol)

conformer,shape,ΔE (kJ/mol)
1,O3-C4-C5-C6 62°; C7-C8-C9-C10 -154°; C4 on C5 equatorial; C9 on C8 equatorial,0.0
2,O3-C4-C5-C6 -118°; C7-C8-C9-C10 -153°; C4 on C5 equatorial; C9 on C8 equatorial,4.3
3,O3-C4-C5-C6 61°; C7-C8-C9-C10 154°; C4 on C5 equatorial; C9 on C8 equatorial,7.1
4,O3-C4-C5-C6 -116°; C7-C8-C9-C10 -30°; C4 on C5 equatorial; C9 on C8 equatorial,11.3
5,O3-C4-C5-C6 66°; C7-C8-C9-C10 -152°,27.1